**Bond strengths (computed, gas phase, 298.15 K, some bonds left out, ±0.5 kcal/mol)**

**CC(C)N1CCC(C(=O)O)CC1=O**

bond: radicals formed; bond dissociation enthalpy (kcal/mol)
- C-C: [CH3] + C[CH]N1CCC(C(=O)O)CC1=O; 83.7
- C-C: CC(C)N1CC[CH]CC1=O + O=[C]O; 90.0
- C-H: CC(C)N1CC[C](C(=O)O)CC1=O + [H]; 90.2
- C-H: CC(C)N1[CH]CC(C(=O)O)CC1=O + [H]; 90.2
- C-N: C[CH]C + O=C1CC(C(=O)O)CC[N]1; 91.9
- C-H: CC(C)N1CCC(C(=O)O)[CH]C1=O + [H]; 94.1
- C-H: C[C](C)N1CCC(C(=O)O)CC1=O + [H]; 96.5
- C-H: CC(C)N1C[CH]C(C(=O)O)CC1=O + [H]; 100.2
- C-H: [CH2]C(C)N1CCC(C(=O)O)CC1=O + [H]; 101.3
- C-O: CC(C)N1CCC([C]=O)CC1=O + [OH]; 109.5
- O-H: CC(C)N1CCC(C([O])=O)CC1=O + [H]; 109.6

**C=CC1CC(c2ccccc2)CO1**

- C-H: C=C[C]1CC(c2ccccc2)CO1 + [H]; 78.2
- C-H: C=CC1C[C](c2ccccc2)CO1 + [H]; 85.5
- C-H: C=CC1CC(c2ccccc2)[CH]O1 + [H]; 93.3
- C-C: [CH]=C + [CH]1CC(c2ccccc2)CO1; 96.0
- C-H: C=CC1[CH]C(c2ccccc2)CO1 + [H]; 98.6
- C-C: C=CC1C[CH]CO1 + [c]1ccccc1; 100.7
- C-H: C=[C]C1CC(c2ccccc2)CO1 + [H]; 108.7
- C-H: [CH]=CC1CC(c2ccccc2)CO1 + [H]; 111.5
- C-H: C=CC1CC(c2[c]cccc2)CO1 + [H]; 111.9
- C-H: C=CC1CC(c2c[c]ccc2)CO1 + [H]; 112.5
- C-H: C=CC1CC(c2cc[c]cc2)CO1 + [H]; 112.9

**CC#Cc1cccc(CCl)c1**

- C-Cl: [CH2]c1cccc(C#CC)c1 + [Cl]; 71.7
- C-H: CC#Cc1cccc([CH]Cl)c1 + [H]; 86.5
- C-H: [CH2]C#Cc1cccc(CCl)c1 + [H]; 88.5
- C-C: CC#Cc1c[c]ccc1 + [CH2]Cl; 100.7
- C-H: CC#Cc1c[c]cc(CCl)c1 + [H]; 112.9
- C-H: CC#Cc1cc[c]c(CCl)c1 + [H]; 113.4
- C-H: CC#Cc1[c]ccc(CCl)c1 + [H]; 114.1
- C-H: CC#Cc1[c]c(CCl)ccc1 + [H]; 114.2
- C-C: [CH3] + [C]#Cc1cccc(CCl)c1; 123.9
- C-C: [C]#CC + ClCc1c[c]ccc1; 139.6

**CCCOC(=S)CC(C)C**

- C-O: [CH2]CC + CC(C)CC([O])=S; 65.4
- C-C: [CH2]C(=S)OCCC + C[CH]C; 78.3
- C-H: CCCOC(=S)[CH]C(C)C + [H]; 88.2
- C-C: C[CH]CC(=S)OCCC + [CH3]; 88.9
- C-C: [CH2]C + [CH2]OC(=S)CC(C)C; 89.7
- C-C: CCCO[C]=S + [CH2]C(C)C; 90.2
- C-C: [CH3] + [CH2]COC(=S)CC(C)C; 91.0
- C-O: CCC[O] + CC(C)C[C]=S; 96.0
- C-H: CCCOC(=S)C[C](C)C + [H]; 96.4
- C-H: CC[CH]OC(=S)CC(C)C + [H]; 98.0
- C-H: C[CH]COC(=S)CC(C)C + [H]; 99.5
- C-H: [CH2]CCOC(=S)CC(C)C + [H]; 101.8
- C-H: [CH2]C(C)CC(=S)OCCC + [H]; 101.9

**NNC#Cn1ccnc1**

- N-N: [NH2] + [NH]C#Cn1ccnc1; 46.2
- N-H: N[N]C#Cn1ccnc1 + [H]; 74.4
- N-H: [NH]NC#Cn1ccnc1 + [H]; 83.5
- C-N: [C]#CNN + C1=CN=C[N]1; 91.8
- C-N: [NH]N + [C]#Cn1ccnc1; 93.5
- C-H: NNC#Cn1c[c]nc1 + [H]; 117.4
- C-H: NNC#Cn1[c]ncc1 + [H]; 117.8
- C-H: NNC#Cn1[c]cnc1 + [H]; 121.3

**CC(C)(C)CCc1cccc(S)c1**

- C-C: [CH2]C(C)(C)C + [CH2]c1cccc(S)c1; 77.4
- S-H: CC(C)(C)CCc1cccc([S])c1 + [H]; 80.2
- C-C: [CH3] + C[C](C)CCc1cccc(S)c1; 86.2
- C-C: C[C](C)C + [CH2]Cc1cccc(S)c1; 86.6
- C-H: CC(C)(C)C[CH]c1cccc(S)c1 + [H]; 87.0
- C-S: CC(C)(C)CCc1c[c]ccc1 + [SH]; 87.7
- C-H: CC(C)(C)[CH]Cc1cccc(S)c1 + [H]; 99.8
- C-H: [CH2]C(C)(C)CCc1cccc(S)c1 + [H]; 102.0
- C-C: [CH2]CC(C)(C)C + Sc1c[c]ccc1; 102.5
- C-H: CC(C)(C)CCc1c[c]cc(S)c1 + [H]; 112.4
- C-H: CC(C)(C)CCc1[c]c(S)ccc1 + [H]; 112.7
- C-H: CC(C)(C)CCc1cc[c]c(S)c1 + [H]; 113.1
- C-H: CC(C)(C)CCc1[c]ccc(S)c1 + [H]; 113.2

**Oc1ccc(-c2ccccc2)o1**

- O-H: [O]c1ccc(-c2ccccc2)o1 + [H]; 63.0
- C-H: Oc1ccc(-c2c[c]ccc2)o1 + [H]; 112.6
- C-H: Oc1ccc(-c2[c]cccc2)o1 + [H]; 112.8
- C-H: Oc1ccc(-c2cc[c]cc2)o1 + [H]; 113.2
- C-O: [OH] + [c]1ccc(-c2ccccc2)o1; 118.1
- C-H: Oc1c[c]c(-c2ccccc2)o1 + [H]; 119.4
- C-H: Oc1[c]cc(-c2ccccc2)o1 + [H]; 121.6